# Reaction thermochemistry, computed (isolated molecules, 298.15 K, machine-learned potential, ±3 kJ/mol)

reaction: ΔH (kJ/mol) | ΔG (kJ/mol)
- ClC1CNCC2CCC2C1 + hydrogen chloride, Cl ⇌ C1CNCC2CCC2C1 + chlorine, ClCl: 133 | 131
- CC1CCCNCC1C ⇌ C1CNCC2CCC2C1 + hydrogen, [H][H]: 132 | 99
- O=C(O)O + hydroxymethyloxirane, OCC1CO1 ⇌ O=C(O)OCC1CO1 + water, O: -7 | -5
- O=C(O)OCC1OC1Cl + hydrogen chloride, Cl ⇌ O=C(O)OCC1CO1 + chlorine, ClCl: 124 | 122
- Cc1csc(N)n1 + formamide, NC=O ⇌ NC(=O)c1csc(N)n1 + methane, C: -43 | -32
- ammonia, N + Nc1nc(C(=O)O)cs1 ⇌ NC(=O)c1csc(N)n1 + water, O: -17 | -19
- CN=C(CC=O)C(F)(F)F + water, O ⇌ O=CCC(=O)C(F)(F)F + methylamine, CN: 24 | 19
- N#CC(O)(CC=O)C(F)(F)F ⇌ O=CCC(=O)C(F)(F)F + hydrogen cyanide, C#N: 67 | 15
- ClC1CC2CCC(C1)C2 + hydrogen chloride, Cl ⇌ C1CC2CCC(C1)C2 + chlorine, ClCl: 135 | 133
- ClC1C2CCCC1CC2 + hydrogen chloride, Cl ⇌ C1CC2CCC(C1)C2 + chlorine, ClCl: 138 | 135
- COCN(CCl)N=O + hydrogen chloride, Cl ⇌ COCN(C)N=O + chlorine, ClCl: 113 | 111
- COC(Cl)N(C)N=O + hydrogen chloride, Cl ⇌ COCN(C)N=O + chlorine, ClCl: 128 | 126
- ethane, CC + CSc1nonc1O ⇌ CCSc1nonc1O + methane, C: -15 | -10
- Oc1nonc1SCCCl + hydrogen chloride, Cl ⇌ CCSc1nonc1O + chlorine, ClCl: 114 | 111